## Reaction energies, calculated (gas phase, 298.15 K, ±2 to 5 kJ/mol)

reaction,ΔH (kJ/mol)
COC(=O)C(N)O + ClCl -> COC(=O)C(N)(O)Cl + Cl,-140
COC(=O)C(N)O + O -> CO + NC(O)C(=O)O,17
C=Cc1cc(C#N)c(OC)o1 + O[N+](=O)[O-] -> C=Cc1oc(OC)c(C#N)c1[N+](=O)[O-] + O,-97
COC(=O)C1CN(C2CC2)CCO1 + O -> CO + O=C(O)C1CN(C2CC2)CCO1,14
COC(=O)C1CN(C2CC2)CCO1 + C -> CC1CN(C2CC2)CCO1 + COC=O,18
CN(C)c1cc(C(N)=O)c(OCc2ccccc2)cn1 + ClCl -> CN(CCl)c1cc(C(N)=O)c(OCc2ccccc2)cn1 + Cl,-139
CN(C)c1cc(C(N)=O)c(OCc2ccccc2)cn1 + O[N+](=O)[O-] -> CN(C)c1cc(C(N)=O)c(OCc2ccccc2[N+](=O)[O-])cn1 + O,-119
CCOC(=O)C(O)F + ClCl -> CCOC(=O)C(O)(F)Cl + Cl,-118
CCOC(=O)C(O)F -> CCOC(=O)C(=O)F + [H][H],69
CC(C)(C)C1CC(S(C)(=O)=O)C(=O)O1 + ClCl -> CC(C)(CCl)C1CC(S(C)(=O)=O)C(=O)O1 + Cl,-116
CC(C)(C)C1CC(S(C)(=O)=O)C(=O)O1 + C -> CC(C)C + CC1CC(S(C)(=O)=O)C(=O)O1,20